**Computed conformers (gas phase, atoms numbered as in the SMILES, hydrogens last, from a machine-learned potential, ±0.1 kcal/mol)**

CO[C@H]1CCC(=O)[C@H](C=O)C1

| conformer | shape | ΔE (kcal/mol) |
| --- | --- | --- |
| 1 | C1-O2-C3-C4 167°; C6-C8-C9-O10 -130° | 0.00 |
| 2 | C1-O2-C3-C4 71°; C6-C8-C9-O10 -127° | 0.09 |
| 3 | C1-O2-C3-C4 172°; C6-C8-C9-O10 140° | 0.84 |
| 4 | C1-O2-C3-C4 72°; C6-C8-C9-O10 130° | 1.16 |
| 5 | C1-O2-C3-C4 79°; C6-C8-C9-O10 -123° | 1.54 |

CO[C@H]1CCC(=O)[C@@H](C=O)C1

| conformer | shape | ΔE (kcal/mol) |
| --- | --- | --- |
| 1 | C1-O2-C3-C4 163°; C6-C8-C9-O10 153° | 0.00 |
| 2 | C1-O2-C3-C4 167°; C6-C8-C9-O10 132° | 1.19 |
| 3 | C1-O2-C3-C4 164°; C6-C8-C9-O10 -133° | 1.65 |
| 4 | C1-O2-C3-C4 157°; C6-C8-C9-O10 163° | 1.69 |
| 5 | C1-O2-C3-C4 77°; C6-C8-C9-O10 -129° | 1.79 |

CO[C@H]1CCC(=O)[C@H](Cc2ccccc2)C1

| conformer | shape | ΔE (kcal/mol) |
| --- | --- | --- |
| 1 | C1-O2-C3-C4 175°; C6-C8-C9-C10 175°; C8-C9-C10-C11 109° | 0.00 |
| 2 | C1-O2-C3-C4 70°; C6-C8-C9-C10 -79°; C8-C9-C10-C11 -96° | 1.11 |
| 3 | C1-O2-C3-C4 171°; C6-C8-C9-C10 78°; C8-C9-C10-C11 -94° | 1.12 |
| 4 | C1-O2-C3-C4 170°; C6-C8-C9-C10 -81°; C8-C9-C10-C11 -97° | 1.13 |
| 5 | C1-O2-C3-C4 70°; C6-C8-C9-C10 77°; C8-C9-C10-C11 -96° | 1.15 |

CO[C@H]1CCC(=O)[C@@H](Cc2ccccc2)C1

| conformer | shape | ΔE (kcal/mol) |
| --- | --- | --- |
| 1 | C1-O2-C3-C4 164°; C6-C8-C9-C10 -173°; C8-C9-C10-C11 -102° | 0.00 |
| 2 | C1-O2-C3-C4 75°; C6-C8-C9-C10 -172°; C8-C9-C10-C11 -101° | 0.32 |
| 3 | C1-O2-C3-C4 71°; C6-C8-C9-C10 -79°; C8-C9-C10-C11 -86° | 0.79 |
| 4 | C1-O2-C3-C4 169°; C6-C8-C9-C10 82°; C8-C9-C10-C11 99° | 0.93 |
| 5 | C1-O2-C3-C4 75°; C6-C8-C9-C10 79°; C8-C9-C10-C11 -86° | 1.04 |

CO[C@H]1CCC(=O)[C@H](F)C1

| conformer | shape | ΔE (kcal/mol) |
| --- | --- | --- |
| 1 | C1-O2-C3-C4 70° | 0.00 |
| 2 | C1-O2-C3-C4 78° | 0.68 |
| 3 | C1-O2-C3-C4 -59° | 2.98 |
| 4 | C1-O2-C3-C4 80° | 4.39 |
| 5 | C1-O2-C3-C4 -41° | 7.06 |

CO[C@H]1CCC(=O)[C@@H](F)C1

| conformer | shape | ΔE (kcal/mol) |
| --- | --- | --- |
| 1 | C1-O2-C3-C4 163° | 0.00 |
| 2 | C1-O2-C3-C4 175° | 0.33 |
| 3 | C1-O2-C3-C4 75° | 1.10 |
| 4 | C1-O2-C3-C4 -66° | 1.90 |
| 5 | C1-O2-C3-C4 172° | 2.98 |